# Reaction energies, calculated (isolated molecules, 298.15 K, from a machine-learned potential, ±0.03 eV)

reaction: type; heat of reaction (eV)
- CC(=O)OC1COC(OS(=O)(=O)O)C1 + water (O) ⇌ acetic acid (CC(=O)O) + O=S(=O)(O)OC1CC(O)CO1: hydrolysis of the C(=O)-O bond; 0.177
- O=CN1CCC(S)CC1 + chlorine (ClCl) ⇌ O=CN1CCC(S)C(Cl)C1 + hydrogen chloride (Cl): chlorination of a saturated carbon; -1.314
- CCOC(=O)NCC(C)C + methane (C) ⇌ propane (CCC) + CCNC(=O)OCC: exchange of groups with methane; 0.209
- CC(C)(C)C[SiH2]N + methane (C) ⇌ neopentane (CC(C)(C)C) + C[SiH2]N: exchange of groups with methane; -0.062
- COC(=O)CC(O)C[N+](=O)[O-] ⇌ COC(=O)CC=C[N+](=O)[O-] + water (O): loss of water; 0.625
- CCc1ccc(C2CC2)[nH]1 + chlorine (ClCl) ⇌ CCc1[nH]c(C2CC2)cc1Cl + hydrogen chloride (Cl): chlorination of the aromatic ring; -1.243
- CN(C)c1cccc(C(=O)NCC(C)(C)C)c1 + chlorine (ClCl) ⇌ CN(C)c1cccc(C(=O)NC(Cl)C(C)(C)C)c1 + hydrogen chloride (Cl): chlorination of a saturated carbon; -1.348